Binding of pairs of molecules, calculated (gas phase, best geometry found, against the relaxed molecules far apart, ±0.1 kcal/mol)

pair	binding energy (kcal/mol)	closest contact
CO (methanol) with CC (ethane)	1.6	H···H 2.29 Å

14
CO and CC, binding energy 1.6 kcal/mol
C -0.460 1.598 -1.366
O 0.870 1.459 -1.832
H -0.909 2.407 -1.936
H -1.047 0.692 -1.528
H -0.496 1.858 -0.306
H 1.287 0.761 -1.326
C 0.761 -1.044 0.674
C -0.573 -1.148 1.398
H 1.203 -0.056 0.807
H 1.475 -1.774 1.052
H 0.641 -1.228 -0.394
H -1.019 -2.131 1.261
H -1.282 -0.408 1.029
H -0.452 -0.985 2.468